## Reaction thermochemistry (computed, isolated molecules, 298.15 K, ±3 kJ/mol)

reaction: type, ΔH (kJ/mol), Gibbs energy of reaction (kJ/mol)
NC(F)C(=O)NCF + C (methane) ⇌ CC(=O)NCF + NCF: exchange of groups with methane, 8.2, -3.0
NC(F)C(=O)NCF + O (water) ⇌ NC(F)C(=O)O + NCF: hydrolysis of the C(=O)-N bond, 11.5, 7.2
NC(F)C(=O)NCF + C (methane) ⇌ CC(N)F + O=CNCF: exchange of groups with methane, 14.2, 6.5
NC(F)C(=O)NCF + ClCl (chlorine) ⇌ NC(F)(Cl)C(=O)NCF + Cl (hydrogen chloride): chlorination of a saturated carbon, -129.9, -126.0
COC(CSC)OC + C (methane) ⇌ CCSC + COCOC: exchange of groups with methane, 27.0, 18.5
COC(CSC)OC + C (methane) ⇌ COC(C)OC + CSC (dimethyl sulfide): exchange of groups with methane, 10.9, 3.8
COC(CSC)OC + OO (hydrogen peroxide) ⇌ COC(CS(C)=O)OC + O (water): oxidation of the sulfur atom with hydrogen peroxide, -216.3, -208.6
COC(CSC)OC + ClCl (chlorine) ⇌ COC(CSCCl)OC + Cl (hydrogen chloride): chlorination of a saturated carbon, -114.5, -111.2
C#CCC(F)(F)F + ClCl (chlorine) ⇌ C#CC(Cl)C(F)(F)F + Cl (hydrogen chloride): chlorination of a saturated carbon, -88.2, -85.7
C#CCC(F)(F)F + C (methane) ⇌ C#CCC (ethylacetylene) + FC(F)F (fluoroform): exchange of groups with methane, 27.8, 21.3
C#CCC(F)(F)F + [H][H] (hydrogen) ⇌ C=CCC(F)(F)F: hydrogenation of the C#C bond to C=C, -177.9, -141.4
C#CCC(F)(F)F + C (methane) ⇌ C#CC (propyne) + CC(F)(F)F: exchange of groups with methane, -9.3, -11.3
CS(=O)(=O)C1CSCS1 + ClCl (chlorine) ⇌ CS(=O)(=O)C1(Cl)CSCS1 + Cl (hydrogen chloride): chlorination of a saturated carbon, -99.8, -96.9
CS(=O)(=O)C1CSCS1 + ClCl (chlorine) ⇌ O=S(=O)(CCl)C1CSCS1 + Cl (hydrogen chloride): chlorination of a saturated carbon, -95.1, -92.5
CS(=O)(=O)C1CSCS1 + OO (hydrogen peroxide) ⇌ CS(=O)(=O)C1CSCS1=O + O (water): oxidation of the sulfur atom with hydrogen peroxide, -205.1, -200.4
CS(=O)(=O)C1CSCS1 + OO (hydrogen peroxide) ⇌ CS(=O)(=O)C1CS(=O)CS1 + O (water): oxidation of the sulfur atom with hydrogen peroxide, -215.1, -209.3
C=C(C)C(=N)CCN + O (water) ⇌ CC(C)(O)C(=N)CCN: addition of water to the C=C bond, -55.9, -6.9
C=C(C)C(=N)CCN + Cl (hydrogen chloride) ⇌ CC(CCl)C(=N)CCN: addition of hydrogen chloride to the C=C bond, -47.0, -3.0
C=C(C)C(=N)CCN + ClCl (chlorine) ⇌ C=C(C)C(=N)C(Cl)CN + Cl (hydrogen chloride): chlorination of a saturated carbon, -116.9, -114.0
C=C(C)C(=N)CCN + ClCl (chlorine) ⇌ C=C(CCl)C(=N)CCN + Cl (hydrogen chloride): chlorination of a saturated carbon, -114.5, -111.5
Nc1cc(NO)ns1 + ClCl (chlorine) ⇌ Nc1snc(NO)c1Cl + Cl (hydrogen chloride): chlorination of the aromatic ring, -114.2, -111.5
Nc1cc(NO)ns1 + O[N+](=O)[O-] (nitric acid) ⇌ Nc1snc(NO)c1[N+](=O)[O-] + O (water): nitration of the aromatic ring with nitric acid, -138.7, -131.3
C=CC(C)CC(F)(F)F + ClCl (chlorine) ⇌ C=CC(C)(Cl)CC(F)(F)F + Cl (hydrogen chloride): chlorination of a saturated carbon, -121.0, -115.3
C=CC(C)CC(F)(F)F + C=CC=C (1,3-butadiene) ⇌ CC(CC(F)(F)F)C1CC=CCC1: Diels-Alder reaction with 1,3-butadiene, -161.1, -97.5
C=CC(C)CC(F)(F)F + Br (hydrogen bromide) ⇌ CC(Br)C(C)CC(F)(F)F: addition of hydrogen bromide to the C=C bond, -80.5, -32.7
C=CC(C)CC(F)(F)F + Cl (hydrogen chloride) ⇌ CC(Cl)C(C)CC(F)(F)F: addition of hydrogen chloride to the C=C bond, -72.6, -25.6
NC(O)n1nnc(O)n1 ⇌ NC(=O)n1nnc(O)n1 + [H][H] (hydrogen): loss of hydrogen from the alcohol, 12.0, -23.9
NC(O)n1nnc(O)n1 + ClCl (chlorine) ⇌ NC(O)(Cl)n1nnc(O)n1 + Cl (hydrogen chloride): chlorination of a saturated carbon, -123.5, -119.6